**Bond dissociation enthalpies of CCN1CCC(c2ccccc2)CC1, computed (isolated molecules, 298.15 K, ±2 kJ/mol)**

bond	radicals formed	bond dissociation enthalpy (kJ/mol)
C-N	[CH2]C + c1ccc(C2CC[N]CC2)cc1	337.1
C-C	[CH3] + [CH2]N1CCC(c2ccccc2)CC1	340.5
C-H	CCN1CC[C](c2ccccc2)CC1 + [H]	370.5
C-H	CCN1[CH]CC(c2ccccc2)CC1 + [H]	385.2
C-H	C[CH]N1CCC(c2ccccc2)CC1 + [H]	385.6
C-H	CCN1C[CH]C(c2ccccc2)CC1 + [H]	419.4
C-H	[CH2]CN1CCC(c2ccccc2)CC1 + [H]	422.4
C-C	CCN1CC[CH]CC1 + [c]1ccccc1	428.2
C-H	CCN1CCC(c2[c]cccc2)CC1 + [H]	468.7
C-H	CCN1CCC(c2c[c]ccc2)CC1 + [H]	470.1
C-H	CCN1CCC(c2cc[c]cc2)CC1 + [H]	472.2